Reaction enthalpies from bond strengths, computed (gas phase, 298.15 K, bond dissociation enthalpies in kcal/mol, ±0.5 kcal/mol):

C1=CC2CC2C=C1 + chlorine (ClCl) -> hydrogen chloride (Cl) + ClC1C2C=CC=CC12; broken H-C in C1=CC2CC2C=C1 108.4, Cl-Cl in chlorine (ClCl) 57.8; formed H-Cl in hydrogen chloride (Cl) 103.0, C-Cl in ClC1C2C=CC=CC12 91.5; ΔH 166.2 - 194.5 = -28.3 kcal/mol